Calculated heats of reaction (gas phase, 298.15 K, from a machine-learned potential, ±3 kJ/mol)

{"reaction": "Fc1ccc(Cc2ccccc2)o1 + ClCl ⇌ Fc1ccc(C(Cl)c2ccccc2)o1 + Cl", "type": "chlorination of a saturated carbon", "reaction_enthalpy_kj_per_mol": -114, "delta_g_kj_per_mol": -111, "log10_k": 19.5}
{"reaction": "N#Cc1ccc(CO)o1 ⇌ N#Cc1ccc(C=O)o1 + [H][H]", "type": "loss of hydrogen from the alcohol", "reaction_enthalpy_kj_per_mol": 71, "delta_g_kj_per_mol": 37, "log10_k": -6.5}
{"reaction": "N#Cc1ccc(S)o1 + ClCl ⇌ N#Cc1cc(Cl)c(S)o1 + Cl", "type": "chlorination of the aromatic ring", "reaction_enthalpy_kj_per_mol": -104, "delta_g_kj_per_mol": -103, "log10_k": 18.0}
{"reaction": "N#Cc1ccc([N+](=O)[O-])o1 + O ⇌ NC(=O)c1ccc([N+](=O)[O-])o1", "type": "addition of water to the C≡N bond", "reaction_enthalpy_kj_per_mol": -103, "delta_g_kj_per_mol": -57, "log10_k": 10.0}